Reaction enthalpies from bond strengths, calculated (isolated molecules, 298.15 K, bond dissociation enthalpies in kcal/mol, ±0.5 kcal/mol):

CCC1CC(=O)N(OC)C1 + water (O) -> CON1CC(C(C)O)CC1=O + hydrogen ([H][H]); broken C-H in CCC1CC(=O)N(OC)C1 99.2, O-H in water (O) 118.6; formed C-O in CON1CC(C(C)O)CC1=O 96.2, H-H in hydrogen ([H][H]) 104.1; ΔH 217.8 - 200.3 = 17.5 kcal/mol

CCC1CNC(=O)C1 + hydrogen chloride (Cl) -> O=C1CC(CCCl)CN1 + hydrogen ([H][H]); broken C-H in CCC1CNC(=O)C1 101.6, Cl-H in hydrogen chloride (Cl) 103.0; formed C-Cl in O=C1CC(CCCl)CN1 84.8, H-H in hydrogen ([H][H]) 104.1; ΔH 204.6 - 188.9 = 15.7 kcal/mol

CCN1CC(C#N)CC1=O + methane (C) -> CC(C)N1CC(C#N)CC1=O + hydrogen ([H][H]); broken C-H in CCN1CC(C#N)CC1=O 93.2, C-H in methane (C) 104.7; formed C-C in CC(C)N1CC(C#N)CC1=O 83.6, H-H in hydrogen ([H][H]) 104.1; ΔH 197.9 - 187.7 = 10.2 kcal/mol